## Effects of one substituent (calculated, gas phase, 298.15 K, ±0.02 eV)

### Bond dissociation enthalpy

substituent: molecule; product; bond dissociation enthalpy (eV)
H: CNC(=O)c1cccc(F)c1; C[NH] + O=[C]c1cccc(F)c1; 4.186
vinyl: C=CCNC(=O)c1cccc(F)c1; C=CC[NH] + O=[C]c1cccc(F)c1; 4.204
phenyl: O=C(NCc1ccccc1)c1cccc(F)c1; O=[C]c1cccc(F)c1 + [NH]Cc1ccccc1; 4.217
methoxycarbonyl: COC(=O)CNC(=O)c1cccc(F)c1; COC(=O)C[NH] + O=[C]c1cccc(F)c1; 4.224
methylsulfonyl: CS(=O)(=O)CNC(=O)c1cccc(F)c1; CS(=O)(=O)C[NH] + O=[C]c1cccc(F)c1; 4.254

### Proton affinity

substituent: molecule; product; proton affinity (eV)
cyanomethyl: N#CCC1CN1[N+](=O)[O-]; N#CCC1C[NH+]1[N+](=O)[O-]; 8.103
H: O=[N+]([O-])N1CC1; O=[N+]([O-])[NH+]1CC1; 8.360
allyl: C=CCC1CN1[N+](=O)[O-]; C=CCC1C[NH+]1[N+](=O)[O-]; 8.553
cyclobutyl: O=[N+]([O-])N1CC1C1CCC1; O=[N+]([O-])[NH+]1CC1C1CCC1; 8.653
methoxymethyl: COCC1CN1[N+](=O)[O-]; COCC1C[NH+]1[N+](=O)[O-]; 8.791